Distorted molecules: computed positions (Å), relaxed positions (Å), forces (eV/Å, ±0.009) and work on the way back, half of force times distance (eV); atoms in the order of the SMILES, hydrogens last

Nc1ccc(/C=C(\O)Cc2ccc(N)cc2)cc1:

atom x y z x0 y0 z0 Fx Fy Fz work
N1 0.269 5.189 -3.164 0.179 5.138 -3.158 -6.943 -0.305 0.009 0.320
C2 0.024 3.936 -2.441 0.051 3.882 -2.559 1.133 0.449 -2.815 0.169
C3 -1.230 3.213 -2.438 -1.193 3.265 -2.451 2.250 4.194 -0.514 0.154
C4 -1.243 2.111 -1.683 -1.323 2.044 -1.797 -7.407 -2.727 -0.687 0.427
C5 -0.199 1.451 -1.205 -0.218 1.391 -1.239 2.735 -3.757 2.756 0.040
C6 -0.418 -0.013 -0.342 -0.328 0.099 -0.546 -4.435 4.375 -10.153 1.081
C7 -1.090 -1.017 -0.959 -1.042 -0.948 -0.983 0.168 0.831 0.014 0.033
O8 -1.819 -1.025 -2.160 -1.752 -0.960 -2.150 1.912 3.320 0.076 0.172
C9 -1.168 -2.275 -0.233 -1.170 -2.272 -0.288 0.903 -4.733 -2.836 0.070
C10 -0.180 -2.391 0.943 -0.411 -2.377 1.001 -14.596 4.596 0.791 1.741
C11 -0.964 -1.998 2.076 -0.997 -2.023 2.215 6.903 -1.572 3.923 0.178
C12 -0.306 -2.032 3.391 -0.283 -2.078 3.405 0.682 -0.285 -1.207 0.006
C13 1.091 -2.427 3.506 1.049 -2.494 3.411 -8.731 -0.454 -14.345 0.880
N14 1.742 -2.512 4.481 1.791 -2.492 4.597 10.671 -2.776 13.214 1.000
C15 1.599 -2.920 2.238 1.644 -2.851 2.200 2.794 1.144 7.183 -0.034
C16 0.987 -2.729 1.149 0.920 -2.792 1.018 6.177 -3.970 -9.645 0.550
C17 1.092 2.022 -1.395 1.021 2.034 -1.339 -3.680 2.524 -1.000 0.118
C18 1.206 3.330 -2.007 1.159 3.253 -1.982 -4.313 -4.425 1.877 0.295
H19 -0.552 5.352 -3.913 -0.527 5.338 -3.846 2.227 -0.377 2.497 0.114
H20 1.046 5.277 -3.703 1.100 5.330 -3.517 3.059 -0.416 -1.314 -0.051
H21 -2.107 3.687 -2.878 -2.069 3.752 -2.860 0.202 -0.311 0.190 -0.005
H22 -2.426 1.589 -1.627 -2.310 1.616 -1.684 3.544 1.349 0.186 0.218
H23 0.177 -0.084 0.373 0.244 -0.038 0.362 4.643 -1.020 6.311 0.097
H24 -1.578 -0.109 -2.627 -1.570 -0.141 -2.623 -0.837 -2.818 1.444 0.045
H25 -2.294 -2.546 -0.139 -2.236 -2.452 -0.117 1.899 0.405 0.894 0.084
H26 -0.840 -3.214 -0.963 -0.843 -3.044 -0.989 -0.670 2.316 1.085 0.184
H27 -1.904 -1.728 2.225 -2.027 -1.694 2.231 -4.254 1.075 -0.708 0.278
H28 -0.833 -1.834 4.332 -0.759 -1.794 4.334 -0.051 0.174 -0.508 0.001
H29 2.662 -3.108 4.651 2.564 -3.137 4.595 -2.354 1.822 -1.757 0.138
H30 1.320 -2.650 5.352 1.234 -2.601 5.428 -1.230 0.591 1.411 0.121
H31 2.606 -3.195 2.239 2.677 -3.172 2.188 1.482 -0.733 0.041 0.043
H32 1.428 -3.118 0.059 1.400 -3.072 0.089 -0.161 0.831 2.854 0.064
H33 1.809 1.594 -0.832 1.894 1.563 -0.904 2.926 -1.305 1.104 0.105
H34 2.119 3.723 -2.047 2.130 3.728 -2.039 3.354 1.986 -0.370 0.022

Sum of the work: 8.659 eV. Energy above the relaxed shape: 8.635 eV

COS(=O)(=O)OCC=O:

atom x y z x0 y0 z0 Fx Fy Fz work
C1 -1.916 -1.214 -1.099 -1.916 -1.214 -1.099 0.062 -0.068 -0.197 0.000
O2 -1.291 -0.983 0.184 -1.291 -0.983 0.184 -1.329 0.861 0.788 0.000
S3 0.224 -1.011 0.310 0.266 -1.120 0.230 1.631 -8.339 -10.506 0.909
O4 0.612 -0.988 1.595 0.612 -0.988 1.595 1.145 1.213 6.043 0.000
O5 0.685 -2.203 -0.571 0.685 -2.203 -0.571 -1.652 4.262 3.262 0.000
O6 0.733 0.174 -0.543 0.733 0.174 -0.543 -0.141 1.209 0.563 0.000
C7 0.618 1.411 0.183 0.618 1.411 0.183 0.111 0.630 -0.198 0.000
C8 1.791 1.624 1.117 1.791 1.624 1.117 0.078 0.087 0.043 0.000
O9 1.860 2.605 1.809 1.860 2.605 1.809 -0.022 -0.055 -0.033 0.000
H10 -2.979 -1.114 -0.915 -2.979 -1.114 -0.915 0.023 0.041 0.063 0.000
H11 -1.578 -0.468 -1.813 -1.578 -0.468 -1.813 0.025 -0.018 0.034 0.000
H12 -1.673 -2.213 -1.448 -1.673 -2.213 -1.448 0.105 0.055 0.094 0.000
H13 0.616 2.192 -0.573 0.616 2.192 -0.573 -0.017 0.053 0.048 0.000
H14 -0.315 1.450 0.743 -0.315 1.450 0.743 -0.026 0.073 -0.005 0.000
H15 2.572 0.848 1.100 2.572 0.848 1.100 0.007 -0.005 0.003 0.000

Sum of the work: 0.909 eV. Energy above the relaxed shape: 0.976 eV